Electron affinities of radicals, computed (gas phase, 298.15 K, ±0.02 eV):

radical,anion,electron affinity (eV)
[CH2]C(=O)Nc1c[nH]c2cc(C(N)=O)ccc12,[CH2-]C(=O)Nc1c[nH]c2cc(C(N)=O)ccc12,1.914
CC(=O)[N]c1c[nH]c2cc(C(N)=O)ccc12,CC(=O)[N-]c1c[nH]c2cc(C(N)=O)ccc12,2.538
CC(=O)NC1=C[N]c2cc(C(N)=O)ccc21,CC(=O)Nc1c[n-]c2cc(C(N)=O)ccc12,2.873
CC(=O)Nc1c[nH]c2cc(C([NH])=O)ccc12,CC(=O)Nc1c[nH]c2cc(C([NH-])=O)ccc12,3.065
[CH2]S(=O)(=O)c1cscc1C,[CH2-]S(=O)(=O)c1cscc1C,2.436
[NH]C(=O)c1csc(C(=O)O)n1,[NH-]C(=O)c1csc(C(=O)O)n1,3.553
NC(=O)c1csc(C([O])=O)n1,NC(=O)c1csc(C(=O)[O-])n1,4.269
C=CC1CCC[C]1C=O,C=CC1CCC[C-]1C=O,1.675